Calculated positions (Å), a relaxed molecule. Atoms in the order of the SMILES, hydrogens last

20
C8H8F2O2
C -4.450 1.323 -2.041
C -3.301 1.036 -1.821
C -1.911 0.719 -1.507
C -1.549 1.237 -0.122
O -0.148 1.053 0.133
C 0.212 -0.179 0.532
O -0.554 -1.096 0.684
C 1.677 -0.242 0.751
C 2.250 -1.374 1.150
C 3.718 -1.472 1.376
F 4.242 -2.433 0.573
F 3.962 -1.851 2.657
H -5.461 1.568 -2.249
H -1.251 1.179 -2.243
H -1.756 -0.359 -1.541
H -1.708 2.309 -0.056
H -2.129 0.727 0.643
H 2.245 0.659 0.572
H 1.662 -2.266 1.324
H 4.250 -0.541 1.187

SMILES: C#CCCOC(=O)/C=C/C(F)F